# Bond dissociation enthalpy by substituent, calculated (gas phase, 298.15 K, from a machine-learned potential, ±0.5 kcal/mol)

substituent: molecule | product | bond dissociation enthalpy (kcal/mol)
H: C=CCOC(=O)CN | C=CCOC(=O)C[NH] + [H] | 100.5
acetamido: C=CCOC(=O)C(N)NC(C)=O | C=CCOC(=O)C([NH])NC(C)=O + [H] | 101.1
benzyl: C=CCOC(=O)C(N)Cc1ccccc1 | C=CCOC(=O)C([NH])Cc1ccccc1 + [H] | 101.2
phenyl: C=CCOC(=O)C(N)c1ccccc1 | C=CCOC(=O)C([NH])c1ccccc1 + [H] | 101.2
methyl: C=CCOC(=O)C(C)N | C=CCOC(=O)C(C)[NH] + [H] | 101.3
aminomethyl: C=CCOC(=O)C(N)CN | C=CCOC(=O)C([NH])CN + [H] | 101.4
methylthio: C=CCOC(=O)C(N)SC | C=CCOC(=O)C([NH])SC + [H] | 101.5
mercapto: C=CCOC(=O)C(N)S | C=CCOC(=O)C([NH])S + [H] | 101.8
carbamoyl: C=CCOC(=O)C(N)C(N)=O | C=CCOC(=O)C([NH])C(N)=O + [H] | 101.9
acetyl: C=CCOC(=O)C(N)C(C)=O | C=CCOC(=O)C([NH])C(C)=O + [H] | 102.7
hydroxy: C=CCOC(=O)C(N)O | C=CCOC(=O)C([NH])O + [H] | 103.1
cyano: C=CCOC(=O)C(N)C#N | C=CCOC(=O)C([NH])C#N + [H] | 103.4
carboxy: C=CCOC(=O)C(N)C(=O)O | C=CCOC(=O)C([NH])C(=O)O + [H] | 104.2
acetoxy: C=CCOC(=O)C(N)OC(C)=O | C=CCOC(=O)C([NH])OC(C)=O + [H] | 104.2
formyl: C=CCOC(=O)C(N)C=O | C=CCOC(=O)C([NH])C=O + [H] | 104.3
methylsulfonyl: C=CCOC(=O)C(N)S(C)(=O)=O | C=CCOC(=O)C([NH])S(C)(=O)=O + [H] | 104.3
trifluoromethyl: C=CCOC(=O)C(N)C(F)(F)F | C=CCOC(=O)C([NH])C(F)(F)F + [H] | 104.6
fluoro: C=CCOC(=O)C(N)F | C=CCOC(=O)C([NH])F + [H] | 105.8
chloro: C=CCOC(=O)C(N)Cl | C=CCOC(=O)C([NH])Cl + [H] | 106.3
nitro: C=CCOC(=O)C(N)[N+](=O)[O-] | C=CCOC(=O)C([NH])[N+](=O)[O-] + [H] | 107.2